Computed positions (Å), molecules relaxed and distorted. Atoms in the order of the SMILES, hydrogens last

# N#CCNC(=O)NS

Relaxed:
| atom | x (Å) | y (Å) | z (Å) |
| --- | --- | --- | --- |
| N1 | 1.18 | 2.05 | -2.32 |
| C2 | 1.17 | 1.00 | -1.84 |
| C3 | 1.12 | -0.34 | -1.23 |
| N4 | 0.00 | -0.50 | -0.35 |
| C5 | 0.18 | -0.29 | 0.99 |
| O6 | 1.26 | -0.16 | 1.52 |
| N7 | -0.98 | -0.29 | 1.75 |
| S8 | -2.56 | -0.32 | 1.19 |
| H9 | 1.08 | -1.08 | -2.03 |
| H10 | 2.03 | -0.50 | -0.65 |
| H11 | -0.94 | -0.47 | -0.72 |
| H12 | -0.81 | -0.12 | 2.73 |
| H13 | -2.74 | 1.00 | 0.96 |

8.02 eV higher:
| atom | x (Å) | y (Å) | z (Å) |
| --- | --- | --- | --- |
| N1 | 1.17 | 2.19 | -2.42 |
| C2 | 1.14 | 0.84 | -1.80 |
| C3 | 1.08 | -0.27 | -1.19 |
| N4 | -0.14 | -0.62 | -0.43 |
| C5 | 0.15 | -0.28 | 1.21 |
| O6 | 1.35 | -0.18 | 1.55 |
| N7 | -1.00 | -0.27 | 1.64 |
| S8 | -2.71 | -0.44 | 1.13 |
| H9 | 1.34 | -1.11 | -1.98 |
| H10 | 1.93 | -0.72 | -0.60 |
| H11 | -1.06 | -0.59 | -0.59 |
| H12 | -0.63 | -0.09 | 2.53 |
| H13 | -2.72 | 0.99 | 1.02 |

# C=CC/C=N\C(=O)Cc1ccc([N+](=O)[O-])cc1

Relaxed:
| atom | x (Å) | y (Å) | z (Å) |
| --- | --- | --- | --- |
| C1 | 3.18 | 1.20 | -0.10 |
| C2 | 2.02 | 0.58 | -0.33 |
| C3 | 1.84 | -0.51 | -1.35 |
| C4 | 0.93 | -0.04 | -2.46 |
| N5 | -0.19 | -0.52 | -2.80 |
| C6 | -0.72 | -1.66 | -2.19 |
| O7 | -0.28 | -2.77 | -2.36 |
| C8 | -1.97 | -1.38 | -1.37 |
| C9 | -1.61 | -0.62 | -0.12 |
| C10 | -1.01 | -1.29 | 0.96 |
| C11 | -0.65 | -0.61 | 2.11 |
| C12 | -0.90 | 0.75 | 2.17 |
| N13 | -0.52 | 1.49 | 3.39 |
| O14 | -0.04 | 0.84 | 4.31 |
| O15 | -0.70 | 2.69 | 3.40 |
| C16 | -1.48 | 1.45 | 1.13 |
| C17 | -1.84 | 0.75 | -0.02 |
| H18 | 3.26 | 1.98 | 0.64 |
| H19 | 4.07 | 0.94 | -0.65 |
| H20 | 1.14 | 0.86 | 0.23 |
| H21 | 1.43 | -1.41 | -0.90 |
| H22 | 2.80 | -0.76 | -1.79 |
| H23 | 1.28 | 0.83 | -3.01 |
| H24 | -2.66 | -0.80 | -1.97 |
| H25 | -2.41 | -2.34 | -1.12 |
| H26 | -0.83 | -2.36 | 0.88 |
| H27 | -0.19 | -1.11 | 2.95 |
| H28 | -1.65 | 2.51 | 1.22 |
| H29 | -2.29 | 1.28 | -0.85 |

6.80 eV higher:
| atom | x (Å) | y (Å) | z (Å) |
| --- | --- | --- | --- |
| C1 | 3.24 | 1.14 | -0.07 |
| C2 | 1.91 | 0.57 | -0.44 |
| C3 | 1.76 | -0.58 | -1.32 |
| C4 | 0.92 | -0.13 | -2.41 |
| N5 | -0.18 | -0.47 | -2.82 |
| C6 | -0.76 | -1.80 | -2.26 |
| O7 | -0.26 | -2.75 | -2.34 |
| C8 | -2.03 | -1.37 | -1.36 |
| C9 | -1.58 | -0.67 | -0.08 |
| C10 | -1.04 | -1.19 | 0.95 |
| C11 | -0.65 | -0.69 | 2.06 |
| C12 | -0.91 | 0.64 | 2.25 |
| N13 | -0.48 | 1.58 | 3.39 |
| O14 | 0.03 | 0.78 | 4.38 |
| O15 | -0.68 | 2.63 | 3.34 |
| C16 | -1.51 | 1.44 | 1.15 |
| C17 | -1.83 | 0.70 | -0.01 |
| H18 | 3.25 | 1.99 | 0.58 |
| H19 | 4.19 | 0.83 | -0.56 |
| H20 | 1.13 | 0.88 | 0.17 |
| H21 | 1.62 | -1.45 | -0.92 |
| H22 | 2.70 | -0.71 | -1.95 |
| H23 | 1.30 | 0.92 | -2.99 |
| H24 | -2.68 | -0.74 | -2.01 |
| H25 | -2.44 | -2.25 | -1.14 |
| H26 | -0.86 | -2.47 | 0.80 |
| H27 | -0.30 | -1.11 | 2.97 |
| H28 | -1.71 | 2.46 | 1.15 |
| H29 | -2.35 | 1.33 | -0.89 |

# CC(=O)c1cc([SiH3])on1

0.34 eV higher:
| atom | x (Å) | y (Å) | z (Å) |
| --- | --- | --- | --- |
| C1 | -2.97 | 1.13 | 0.12 |
| C2 | -1.73 | 0.80 | 0.95 |
| O3 | -1.62 | 0.97 | 2.12 |
| C4 | -0.58 | 0.23 | 0.16 |
| C5 | 0.69 | -0.11 | 0.76 |
| C6 | 1.37 | -0.61 | -0.38 |
| Si7 | 3.08 | -1.30 | -0.56 |
| O8 | 0.58 | -0.50 | -1.49 |
| N9 | -0.65 | 0.09 | -1.13 |
| H10 | -2.74 | 1.88 | -0.65 |
| H11 | -3.33 | 0.25 | -0.37 |
| H12 | -3.75 | 1.53 | 0.78 |
| H13 | 1.00 | -0.05 | 1.71 |
| H14 | 2.98 | -2.65 | -1.09 |
| H15 | 3.87 | -0.48 | -1.55 |
| H16 | 3.71 | -1.26 | 0.76 |

Relaxed:
| atom | x (Å) | y (Å) | z (Å) |
| --- | --- | --- | --- |
| C1 | -2.97 | 1.15 | 0.12 |
| C2 | -1.73 | 0.82 | 0.91 |
| O3 | -1.64 | 1.00 | 2.11 |
| C4 | -0.57 | 0.25 | 0.17 |
| C5 | 0.69 | -0.13 | 0.70 |
| C6 | 1.38 | -0.59 | -0.38 |
| Si7 | 3.09 | -1.29 | -0.60 |
| O8 | 0.59 | -0.48 | -1.48 |
| N9 | -0.64 | 0.05 | -1.12 |
| H10 | -2.73 | 1.86 | -0.66 |
| H11 | -3.33 | 0.25 | -0.37 |
| H12 | -3.72 | 1.55 | 0.79 |
| H13 | 1.01 | -0.07 | 1.73 |
| H14 | 3.00 | -2.66 | -1.11 |
| H15 | 3.85 | -0.45 | -1.54 |
| H16 | 3.72 | -1.27 | 0.73 |

# S=C(CS)c1ccco1

0.32 eV higher:
| atom | x (Å) | y (Å) | z (Å) |
| --- | --- | --- | --- |
| S1 | -0.13 | 1.49 | -2.27 |
| C2 | -0.53 | 0.51 | -1.09 |
| C3 | -1.95 | 0.09 | -0.78 |
| S4 | -2.63 | 1.14 | 0.53 |
| C5 | 0.43 | -0.07 | -0.15 |
| C6 | 1.83 | 0.13 | 0.01 |
| C7 | 2.22 | -0.66 | 1.03 |
| C8 | 1.14 | -1.33 | 1.47 |
| O9 | 0.02 | -1.00 | 0.77 |
| H10 | -2.02 | -0.91 | -0.47 |
| H11 | -2.56 | 0.22 | -1.72 |
| H12 | -2.53 | 2.29 | -0.13 |
| H13 | 2.37 | 0.83 | -0.62 |
| H14 | 3.22 | -0.76 | 1.40 |
| H15 | 1.01 | -2.06 | 2.24 |

Relaxed:
| atom | x (Å) | y (Å) | z (Å) |
| --- | --- | --- | --- |
| S1 | -0.14 | 1.51 | -2.29 |
| C2 | -0.53 | 0.49 | -1.08 |
| C3 | -1.95 | 0.10 | -0.81 |
| S4 | -2.63 | 1.12 | 0.54 |
| C5 | 0.47 | -0.06 | -0.19 |
| C6 | 1.82 | 0.16 | -0.06 |
| C7 | 2.26 | -0.66 | 1.01 |
| C8 | 1.15 | -1.32 | 1.46 |
| O9 | 0.06 | -0.97 | 0.75 |
| H10 | -2.03 | -0.92 | -0.47 |
| H11 | -2.55 | 0.24 | -1.71 |
| H12 | -2.55 | 2.27 | -0.13 |
| H13 | 2.39 | 0.83 | -0.66 |
| H14 | 3.25 | -0.76 | 1.40 |
| H15 | 0.99 | -2.04 | 2.24 |

# O=C(O)C/C=C\OCCF

0.28 eV higher:
| atom | x (Å) | y (Å) | z (Å) |
| --- | --- | --- | --- |
| O1 | -2.74 | -2.33 | -0.43 |
| C2 | -2.02 | -1.88 | -1.29 |
| O3 | -2.42 | -1.75 | -2.57 |
| C4 | -0.60 | -1.44 | -1.11 |
| C5 | -0.22 | -1.43 | 0.38 |
| C6 | 0.63 | -0.45 | 0.81 |
| O7 | 1.21 | 0.49 | 0.00 |
| C8 | 1.86 | 1.56 | 0.67 |
| C9 | 0.91 | 2.63 | 1.13 |
| F10 | 0.14 | 2.17 | 2.19 |
| H11 | -3.33 | -2.07 | -2.61 |
| H12 | 0.02 | -2.15 | -1.66 |
| H13 | -0.46 | -0.48 | -1.60 |
| H14 | -0.60 | -2.10 | 1.01 |
| H15 | 0.90 | -0.39 | 1.86 |
| H16 | 2.55 | 1.99 | -0.05 |
| H17 | 2.43 | 1.18 | 1.52 |
| H18 | 0.23 | 2.91 | 0.32 |
| H19 | 1.46 | 3.50 | 1.47 |

Relaxed:
| atom | x (Å) | y (Å) | z (Å) |
| --- | --- | --- | --- |
| O1 | -2.74 | -2.33 | -0.43 |
| C2 | -2.02 | -1.88 | -1.29 |
| O3 | -2.42 | -1.75 | -2.57 |
| C4 | -0.60 | -1.44 | -1.11 |
| C5 | -0.19 | -1.37 | 0.33 |
| C6 | 0.63 | -0.45 | 0.81 |
| O7 | 1.21 | 0.49 | 0.00 |
| C8 | 1.86 | 1.56 | 0.67 |
| C9 | 0.91 | 2.63 | 1.13 |
| F10 | 0.14 | 2.17 | 2.19 |
| H11 | -3.33 | -2.07 | -2.61 |
| H12 | 0.02 | -2.15 | -1.66 |
| H13 | -0.46 | -0.48 | -1.60 |
| H14 | -0.60 | -2.10 | 1.01 |
| H15 | 0.90 | -0.39 | 1.86 |
| H16 | 2.55 | 1.99 | -0.05 |
| H17 | 2.43 | 1.18 | 1.52 |
| H18 | 0.23 | 2.91 | 0.32 |
| H19 | 1.46 | 3.50 | 1.47 |

# C=C[C@H]1COC(=O)[C@@H]1C(C)=O

6.15 eV higher:
| atom | x (Å) | y (Å) | z (Å) |
| --- | --- | --- | --- |
| C1 | 2.32 | -1.57 | -0.82 |
| C2 | 1.20 | -1.24 | -1.04 |
| C3 | 0.50 | 0.01 | -0.92 |
| C4 | -0.40 | 0.45 | -1.97 |
| O5 | -1.36 | 1.37 | -1.85 |
| C6 | -1.56 | 1.14 | -0.36 |
| O7 | -2.49 | 1.72 | 0.21 |
| C8 | -0.61 | 0.14 | 0.16 |
| C9 | -0.15 | 0.54 | 1.64 |
| C10 | -0.91 | 0.32 | 2.69 |
| O11 | 1.05 | 1.06 | 1.62 |
| H12 | 3.09 | -0.80 | -0.66 |
| H13 | 2.80 | -2.61 | -0.92 |
| H14 | 0.49 | -2.30 | -1.15 |
| H15 | 1.23 | 0.76 | -0.67 |
| H16 | -0.81 | -0.48 | -2.65 |
| H17 | 0.29 | 0.80 | -2.75 |
| H18 | -1.16 | -0.76 | 0.39 |
| H19 | -1.99 | 1.08 | 2.35 |
| H20 | -0.46 | 0.89 | 3.63 |
| H21 | -1.10 | -0.55 | 2.89 |

Relaxed:
| atom | x (Å) | y (Å) | z (Å) |
| --- | --- | --- | --- |
| C1 | 2.40 | -1.57 | -0.79 |
| C2 | 1.10 | -1.34 | -0.99 |
| C3 | 0.47 | 0.01 | -0.89 |
| C4 | -0.33 | 0.41 | -2.13 |
| O5 | -1.34 | 1.32 | -1.68 |
| C6 | -1.56 | 1.16 | -0.36 |
| O7 | -2.42 | 1.76 | 0.23 |
| C8 | -0.58 | 0.14 | 0.20 |
| C9 | -0.04 | 0.57 | 1.56 |
| C10 | -0.98 | 0.43 | 2.72 |
| O11 | 1.08 | 1.01 | 1.66 |
| H12 | 3.07 | -0.76 | -0.54 |
| H13 | 2.81 | -2.57 | -0.87 |
| H14 | 0.43 | -2.16 | -1.23 |
| H15 | 1.24 | 0.76 | -0.69 |
| H16 | -0.82 | -0.45 | -2.59 |
| H17 | 0.27 | 0.92 | -2.88 |
| H18 | -1.15 | -0.79 | 0.33 |
| H19 | -1.93 | 0.90 | 2.47 |
| H20 | -0.55 | 0.87 | 3.61 |
| H21 | -1.17 | -0.63 | 2.89 |

# O=CC[C@H](C[C@H]1CO1)C(=O)O

0.27 eV higher:
| atom | x (Å) | y (Å) | z (Å) |
| --- | --- | --- | --- |
| O1 | -1.20 | 2.45 | -1.83 |
| C2 | -0.31 | 1.71 | -2.19 |
| C3 | 0.18 | 0.55 | -1.37 |
| C4 | -0.62 | 0.36 | -0.09 |
| C5 | -0.01 | -0.71 | 0.83 |
| C6 | 1.33 | -0.31 | 1.37 |
| C7 | 2.41 | -1.28 | 1.77 |
| O8 | 2.46 | -0.51 | 0.52 |
| C9 | -2.03 | -0.04 | -0.42 |
| O10 | -2.39 | -0.58 | -1.44 |
| O11 | -2.88 | 0.23 | 0.59 |
| H12 | 0.19 | 1.86 | -3.15 |
| H13 | 0.13 | -0.35 | -1.99 |
| H14 | 1.24 | 0.72 | -1.15 |
| H15 | -0.67 | 1.30 | 0.46 |
| H16 | 0.10 | -1.65 | 0.28 |
| H17 | -0.69 | -0.89 | 1.67 |
| H18 | 1.35 | 0.64 | 1.90 |
| H19 | 2.14 | -2.34 | 1.54 |
| H20 | 3.08 | -1.07 | 2.47 |
| H21 | -3.75 | -0.08 | 0.31 |

Relaxed:
| atom | x (Å) | y (Å) | z (Å) |
| --- | --- | --- | --- |
| O1 | -1.20 | 2.45 | -1.83 |
| C2 | -0.31 | 1.71 | -2.19 |
| C3 | 0.18 | 0.55 | -1.37 |
| C4 | -0.62 | 0.36 | -0.09 |
| C5 | -0.01 | -0.71 | 0.83 |
| C6 | 1.33 | -0.31 | 1.37 |
| C7 | 2.35 | -1.29 | 1.71 |
| O8 | 2.46 | -0.51 | 0.52 |
| C9 | -2.03 | -0.04 | -0.42 |
| O10 | -2.39 | -0.58 | -1.44 |
| O11 | -2.88 | 0.23 | 0.59 |
| H12 | 0.19 | 1.86 | -3.15 |
| H13 | 0.13 | -0.35 | -1.99 |
| H14 | 1.24 | 0.72 | -1.15 |
| H15 | -0.67 | 1.30 | 0.46 |
| H16 | 0.10 | -1.65 | 0.28 |
| H17 | -0.69 | -0.89 | 1.67 |
| H18 | 1.35 | 0.64 | 1.90 |
| H19 | 2.14 | -2.34 | 1.54 |
| H20 | 3.08 | -1.07 | 2.47 |
| H21 | -3.75 | -0.08 | 0.31 |

# Br/C=C/C1CCC1

Relaxed:
| atom | x (Å) | y (Å) | z (Å) |
| --- | --- | --- | --- |
| Br1 | -3.34 | -1.94 | 1.88 |
| C2 | -2.36 | -0.88 | 0.68 |
| C3 | -1.04 | -0.74 | 0.75 |
| C4 | -0.26 | 0.10 | -0.19 |
| C5 | 0.71 | 1.17 | 0.39 |
| C6 | 1.70 | 0.83 | -0.74 |
| C7 | 0.97 | -0.53 | -0.89 |
| H8 | -2.98 | -0.40 | -0.07 |
| H9 | -0.49 | -1.25 | 1.53 |
| H10 | -0.91 | 0.56 | -0.93 |
| H11 | 0.34 | 2.19 | 0.48 |
| H12 | 1.09 | 0.84 | 1.36 |
| H13 | 1.54 | 1.46 | -1.61 |
| H14 | 2.76 | 0.81 | -0.50 |
| H15 | 0.83 | -0.93 | -1.89 |
| H16 | 1.42 | -1.29 | -0.26 |

5.62 eV higher:
| atom | x (Å) | y (Å) | z (Å) |
| --- | --- | --- | --- |
| Br1 | -3.36 | -2.09 | 1.92 |
| C2 | -2.47 | -0.89 | 0.66 |
| C3 | -1.05 | -0.71 | 0.66 |
| C4 | -0.26 | 0.04 | -0.09 |
| C5 | 0.67 | 1.20 | 0.38 |
| C6 | 1.61 | 1.01 | -0.91 |
| C7 | 1.11 | -0.49 | -0.89 |
| H8 | -2.89 | -0.40 | 0.07 |
| H9 | -0.49 | -1.36 | 1.47 |
| H10 | -1.04 | 0.68 | -1.02 |
| H11 | 0.28 | 2.16 | 0.26 |
| H12 | 1.06 | 0.88 | 1.21 |
| H13 | 1.65 | 1.67 | -1.67 |
| H14 | 2.81 | 0.76 | -0.50 |
| H15 | 0.89 | -1.05 | -2.04 |
| H16 | 1.41 | -1.19 | -0.26 |